Heats of reaction, calculated (gas phase, 298.15 K, ±3 kJ/mol):

reaction	type	reaction enthalpy (kJ/mol)	ΔG (kJ/mol)
C=CCCCCCC(C)=O + methanol, CO -> C=CCCCCCC(C)(O)OC	addition of methanol to the carbonyl group	-31	26
C=CCCCCCC(C)=O + chlorine, ClCl -> C=CCC(Cl)CCCC(C)=O + hydrogen chloride, Cl	chlorination of a saturated carbon	-132	-127
C=CCCCCCC(C)=O + hydrogen bromide, Br -> CC(=O)CCCCCC(C)Br	addition of hydrogen bromide to the C=C bond	-84	-33
C=CCCCCCC(C)=O + water, O -> CC(=O)CCCCCCCO	addition of water to the C=C bond	-33	22
C=CCCCCCCO + hydrogen bromide, Br -> OCCCCCCCCBr	addition of hydrogen bromide to the C=C bond	-67	-26
C=CCCCCCCO + water, O -> OCCCCCCCCO	addition of water to the C=C bond	-29	12
C=CCCCCCCO + hydrogen chloride, Cl -> CC(Cl)CCCCCCO	addition of hydrogen chloride to the C=C bond	-73	-32
C=CCCCCCCO + chlorine, ClCl -> C=CC(Cl)CCCCCO + hydrogen chloride, Cl	chlorination of a saturated carbon	-127	-130